# Computed bond lengths and angles of NC(=O)[C@@H]1N[C@H]1c1cccs1 (isolated molecules, atoms numbered as in the SMILES, hydrogens last)

bond: length (Å)
N1-C2: 1.354
C2=O3: 1.218
C2-C4: 1.493
C4-N5: 1.460
N5-C6: 1.457
C6-C7: 1.472
C7:C8: 1.368
C8:C9: 1.422
C9:C10: 1.365
C10:S11: 1.713
C6-C4: 1.498
S11:C7: 1.720
N1-H12: 1.003
N1-H13: 1.001
C4-H14: 1.082
N5-H15: 1.018
C6-H16: 1.083
C8-H17: 1.080
C9-H18: 1.079
C10-H19: 1.077

angle: value (degrees)
N1-C2-O3: 123.2
N1-C2-C4: 115.4
O3-C2-C4: 121.3
C2-C4-N5: 116.2
C2-C4-C6: 115.7
N5-C4-C6: 59.0
C4-N5-C6: 61.8
N5-C6-C7: 116.9
N5-C6-C4: 59.2
C7-C6-C4: 120.8
C6-C7-C8: 127.8
C6-C7-S11: 120.8
C8-C7-S11: 111.4
C7-C8-C9: 112.7